Acidities (computed, isolated molecules, 298.15 K, machine-learned potential, ±1.8 kJ/mol):

CC#CCOC=CS

ion formed: atom, deprotonation enthalpy (kJ/mol)
CC#CCOC=C[S-]: S, 1440

NCOO

NCO[O-]: O, 1533
[NH-]COO: N, 1564

COC(CS)OC

COC(C[S-])OC: S, 1470